Bond dissociation enthalpy by substituent (calculated, isolated molecules, 298.15 K, machine-learned potential, ±0.02 eV)

substituent: molecule | product | bond dissociation enthalpy (eV)
- H: CC(CO)C(C)(C)C | C[CH]C(C)(C)C + [CH2]O | 3.597
- chloromethyl: CC(C)(C)C(CO)CCCl | CC(C)(C)[CH]CCCl + [CH2]O | 3.578
- aminomethyl: CC(C)(C)C(CO)CCN | CC(C)(C)[CH]CCN + [CH2]O | 3.559
- hydroxy: CC(C)(C)C(CO)CO | CC(C)(C)[CH]CO + [CH2]O | 3.683
- trifluoromethyl: CC(C)(C)C(CO)CC(F)(F)F | CC(C)(C)[CH]CC(F)(F)F + [CH2]O | 3.587
- 4-fluorophenyl: CC(C)(C)C(CO)Cc1ccc(F)cc1 | CC(C)(C)[CH]Cc1ccc(F)cc1 + [CH2]O | 3.634
- isopropyl: CC(C)CC(CO)C(C)(C)C | CC(C)C[CH]C(C)(C)C + [CH2]O | 3.514